**Deprotonation enthalpy by substituent, calculated (isolated molecules, 298.15 K, from a machine-learned potential, ±3 kJ/mol)**

substituent: molecule | product | deprotonation enthalpy (kJ/mol)
carboxy: C=CCNc1cccc(C(=O)O)c1 | C=CC[N-]c1cccc(C(=O)O)c1 | 1490.8
ethynyl: C#Cc1cccc(NCC=C)c1 | C#Cc1cccc([N-]CC=C)c1 | 1496.8
vinyl: C=CCNc1cccc(C=C)c1 | C=CC[N-]c1cccc(C=C)c1 | 1505.6
benzyl: C=CCNc1cccc(Cc2ccccc2)c1 | C=CC[N-]c1cccc(Cc2ccccc2)c1 | 1505.7
isopropyl: C=CCNc1cccc(C(C)C)c1 | C=CC[N-]c1cccc(C(C)C)c1 | 1515.4